Reaction thermochemistry (calculated, gas phase, 298.15 K, ±3 kJ/mol):

reaction: type | heat of reaction (kJ/mol) | Gibbs energy of reaction (kJ/mol) | log10 K
- [SiH3]Cc1ccncc1 + ClCl (chlorine) → [SiH3]Cc1ccnc(Cl)c1 + Cl (hydrogen chloride): chlorination of the aromatic ring | -129.7 | -127.2 | 22.3
- [SiH3]Cc1ccncc1 + C (methane) → C[SiH3] + Cc1ccncc1: exchange of groups with methane | 5.5 | -1.9 | 0.3
- [SiH3]Cc1ccncc1 + ClCl (chlorine) → [SiH3]Cc1ccncc1Cl + Cl (hydrogen chloride): chlorination of the aromatic ring | -122.7 | -119.8 | 21.0
- [SiH3]Cc1ccncc1 + ClCl (chlorine) → [SiH3]C(Cl)c1ccncc1 + Cl (hydrogen chloride): chlorination of a saturated carbon | -106.7 | -103.5 | 18.1
- CN(C)c1cccc(C(=O)C[N+](=O)[O-])c1 + C (methane) → CC[N+](=O)[O-] + CN(C)c1cccc(C=O)c1: exchange of groups with methane | 13.6 | 2.5 | -0.4
- CN(C)c1cccc(C(=O)C[N+](=O)[O-])c1 + [H][H] (hydrogen) → CN(C)c1cccc(C(O)C[N+](=O)[O-])c1: hydrogenation of the C=O bond | -72.3 | -33.8 | 5.9
- CN(C)c1cccc(C(=O)C[N+](=O)[O-])c1 + NO (hydroxylamine) → CN(C)c1cccc(C(C[N+](=O)[O-])=NO)c1 + O (water): oxime formation | -44.1 | -35.2 | 6.2
- CN(C)c1cccc(C(=O)C[N+](=O)[O-])c1 + ClCl (chlorine) → CN(CCl)c1cccc(C(=O)C[N+](=O)[O-])c1 + Cl (hydrogen chloride): chlorination of a saturated carbon | -134.1 | -129.6 | 22.7
- FC(F)(F)c1c(S)cccc1-c1ccccc1 + ClCl (chlorine) → FC(F)(F)c1c(S)cccc1-c1ccccc1Cl + Cl (hydrogen chloride): chlorination of the aromatic ring | -121.2 | -117.9 | 20.7
- FC(F)(F)c1c(S)cccc1-c1ccccc1 + O[N+](=O)[O-] (nitric acid) → O=[N+]([O-])c1cc(S)c(C(F)(F)F)c(-c2ccccc2)c1 + O (water): nitration of the aromatic ring with nitric acid | -118.5 | -112.3 | 19.7
- FC(F)(F)c1c(S)cccc1-c1ccccc1 + ClCl (chlorine) → FC(F)(F)c1c(-c2ccccc2)ccc(Cl)c1S + Cl (hydrogen chloride): chlorination of the aromatic ring | -115.7 | -112.9 | 19.8
- FC(F)(F)c1c(S)cccc1-c1ccccc1 + O[N+](=O)[O-] (nitric acid) → O=[N+]([O-])c1ccc(S)c(C(F)(F)F)c1-c1ccccc1 + O (water): nitration of the aromatic ring with nitric acid | -101.4 | -95.2 | 16.7
- C=C(C)C=CC1CC1Br + C=CC=C (1,3-butadiene) → CC1(C=CC2CC2Br)CC=CCC1: Diels-Alder reaction with 1,3-butadiene | -144.7 | -81.0 | 14.2
- C=C(C)C=CC1CC1Br + Cl (hydrogen chloride) → C=C(C)CC(Cl)C1CC1Br: addition of hydrogen chloride to the C=C bond | -47.1 | -1.5 | 0.3
- C=C(C)C=CC1CC1Br + Cl (hydrogen chloride) → C=C(C)C=CC1CC1Cl + Br (hydrogen bromide): exchange of bromine for chlorine | 7.1 | 6.9 | -1.2
- C=C(C)C=CC1CC1Br + BrBr (bromine) → CC(Br)(C=CC1CC1Br)CBr: addition of bromine to the C=C bond | -104.6 | -55.0 | 9.6